Proton affinities (calculated, gas phase, 298.15 K, ±0.4 kcal/mol)

CC=C=CCN

ion formed	atom	proton affinity (kcal/mol)
CC=C=CC[NH3+]	N	220.7

CC=C=CCO

ion formed	atom	proton affinity (kcal/mol)
CC=C=CC[OH2+]	O	191.1

CC=C=CCOC

ion formed	atom	proton affinity (kcal/mol)
CC=C=CC[OH+]C	O	198.5

CC=C=CNC(C)=O

ion formed	atom	proton affinity (kcal/mol)
CC=C=CNC(C)=[OH+]	O	215.4

CC=C=COc1ccccc1

ion formed	atom	proton affinity (kcal/mol)
CC=C=C[OH+]c1ccccc1	O	190.4

CC=C=CS(C)(=O)=O

ion formed	atom	proton affinity (kcal/mol)
CC=C=CS(C)(=O)=[OH+]	O	198.4

CC=C=Cc1ccncc1

ion formed	atom	proton affinity (kcal/mol)
CC=C=Cc1cc[nH+]cc1	N	230.5

CCC=C=CSC

ion formed	atom	proton affinity (kcal/mol)
CCC=C=C[SH+]C	S	199.4